Enthalpies of isomers, calculated (isolated molecules, 298.15 K)

**C12H11F3O3 (±0.012 eV)**

| isomer | ΔH relative to the lowest isomer listed (eV) |
| --- | --- |
| O=C(/C=C(\O)CO)Cc1ccc(C(F)(F)F)cc1 | 0.000 |
| O=C(/C=C(/O)CO)Cc1ccc(C(F)(F)F)cc1 | 0.269 |

**C9H13N3OS (±0.01 eV)**

| isomer | ΔH relative to the lowest isomer listed (eV) |
| --- | --- |
| C[C@@H](c1ncncn1)[C@@H]1CCSCO1 | 0.000 |
| C[C@@H](c1ncncn1)[C@H]1CCSCO1 | 0.000 |

**C12H12N2O3 (±0.012 eV)**

| isomer | ΔH relative to the lowest isomer listed (eV) |
| --- | --- |
| CC(=O)C/N=C/C=C/c1ccc([N+](=O)[O-])cc1 | 0.000 |
| CC(=O)C/N=C/C=C\c1ccc([N+](=O)[O-])cc1 | 0.104 |
| CC(=O)C/N=C\C=C\c1ccc([N+](=O)[O-])cc1 | 0.136 |
| CC(=O)C/N=C\C=C/c1ccc([N+](=O)[O-])cc1 | 0.252 |

**C16H22 (±0.011 eV)**

| isomer | ΔH relative to the lowest isomer listed (eV) |
| --- | --- |
| C=C[C@@H]1CC[C@@H](CC)C[C@H]1c1ccccc1 | 0.000 |
| C=C[C@@H]1CC[C@H](CC)C[C@H]1c1ccccc1 | 0.073 |
| C=C[C@@H]1CC[C@H](CC)C[C@@H]1c1ccccc1 | 0.095 |
| C=C[C@@H]1CC[C@@H](CC)C[C@@H]1c1ccccc1 | 0.179 |

**C6H8F3NO (±0.009 eV)**

| isomer | ΔH relative to the lowest isomer listed (eV) |
| --- | --- |
| NCC(=O)/C=C/CC(F)(F)F | 0.000 |
| NCC(=O)/C=C\CC(F)(F)F | 0.011 |

**C6H6N2O2 (±0.02 eV)**

| isomer | ΔH relative to the lowest isomer listed (eV) |
| --- | --- |
| C=Cc1nc(C(N)=O)co1 | 0.000 |
| Cc1ccc(C(=O)O)nn1 | 0.166 |
| C=Cc1coc(C(N)=O)n1 | 0.186 |
| CC(=O)Oc1cccnn1 | 0.756 |

**C15H28N2O3 (±0.013 eV)**

| isomer | ΔH relative to the lowest isomer listed (eV) |
| --- | --- |
| C[C@@H]1C[C@H](CO)C[C@@]1(CCO)N[C@@H]1CNC[C@@H](C=O)C1 | 0.000 |
| C[C@@H]1C[C@@H](CO)C[C@]1(CCO)N[C@@H]1CNC[C@@H](C=O)C1 | 0.000 |
| C[C@@H]1C[C@@H](CO)C[C@@]1(CCO)N[C@H]1CNC[C@H](C=O)C1 | 0.085 |
| C[C@@H]1C[C@@H](CO)C[C@]1(CCO)N[C@@H]1CNC[C@H](C=O)C1 | 0.131 |

**C13H26 (±0.02 eV)**

| isomer | ΔH relative to the lowest isomer listed (eV) |
| --- | --- |
| CC(C)[C@@H]1CCC[C@H](C(C)(C)C)C1 | 0.000 |
| CC[C@@H]1CC[C@@H](CC)[C@H](C(C)C)C1 | 0.058 |
| CC(C)(C)[C@@H]1CCC[C@H]1C(C)(C)C | 0.220 |
| CC(C)[C@@H]1CCCC[C@H]1C(C)(C)C | 0.273 |
| C[C@@H]1CCCCC[C@@H](C(C)(C)C)C1 | 0.459 |